Distorted molecules: computed positions (bohr) and forces (hartree/bohr, ±0.00018); atoms in the order of the SMILES, hydrogens last

CCCC(=N)O

Energy above the relaxed shape: 0.0454 hartree

{"atoms": ["C", "C", "C", "C", "N", "O", "H", "H", "H", "H", "H", "H", "H", "H", "H"],
 "positions": [[-1.776, -2.311, -2.906], [-0.069, -0.198, -1.925], [-0.267, -0.401, 1.192], [1.183, 1.665, 2.383], [3.037, 1.669, 3.886], [0.454, 4.217, 1.732], [-3.691, -2.029, -2.445], [-1.237, -4.188, -2.285], [-1.561, -2.283, -4.906], [-0.665, 1.667, -2.35], [1.729, -0.497, -2.324], [0.263, -2.09, 1.772], [-2.356, 0.052, 1.507], [3.581, -0.317, 4.14], [1.58, 5.178, 2.634]],
 "forces": [[0.0273, 0.0102, -0.0085], [-0.0808, -0.0234, 0.0855], [-0.0558, 0.1106, -0.0705], [0.0012, 0.0615, -0.0015], [0.022, -0.0697, 0.0076], [-0.0407, -0.0776, -0.028], [-0.0233, 0.0055, 0.006], [0.0047, -0.0001, 0.0052], [-0.0055, -0.0049, -0.0201], [-0.0057, 0.0136, -0.0109], [0.083, -0.0109, -0.0259], [0.0224, -0.0782, 0.0299], [0.0277, -0.0135, 0.0032], [-0.0111, 0.0481, 0.0006], [0.0345, 0.0289, 0.0274]]}

Bond to hydrogen, length, relaxed length, force on H away from its neighbour:
C1–H7 1.990 2.061 0.0246
C1–H8 2.049 2.059 0.0029
C1–H9 2.012 2.056 0.0193
C2–H10 2.004 2.060 0.0167
C2–H11 1.866 2.064 0.0873
C3–H12 1.863 2.059 0.0866
C3–H13 2.161 2.065 -0.0291
N5–H14 2.075 1.915 -0.0489
O6–H15 1.733 1.825 0.0527

CO[SiH2]Oc1ccccc1

Energy above the relaxed shape: 0.3873 hartree

{"atoms": ["C", "O", "Si", "O", "C", "C", "C", "C", "C", "C", "H", "H", "H", "H", "H", "H", "H", "H", "H", "H"],
 "positions": [[-0.185, -2.99, -5.397], [-0.207, -0.076, -5.168], [2.187, 1.458, -3.863], [2.891, 0.035, -0.799], [0.942, 0.643, 1.14], [-1.721, 1.148, 0.901], [-3.102, 1.112, 3.251], [-2.345, 1.137, 5.4], [0.899, 0.996, 5.193], [2.144, 0.597, 3.611], [-0.436, -4.455, -3.306], [-1.327, -4.117, -6.805], [1.766, -3.875, -6.306], [4.354, 0.745, -5.421], [0.587, 3.675, -3.971], [-2.624, 1.058, -0.994], [-5.309, 1.347, 2.874], [-3.538, 1.012, 6.869], [1.157, 0.703, 7.651], [3.892, 0.428, 3.554]],
 "forces": [[0.0527, -0.0573, 0.0211], [-0.0118, -0.0874, -0.007], [-0.0161, -0.0646, 0.038], [-0.0612, 0.0549, -0.025], [-0.0114, -0.003, -0.048], [0.0745, -0.0311, -0.0174], [-0.1518, 0.0254, -0.2193], [0.1909, -0.0026, 0.0858], [-0.4149, 0.0751, 0.591], [0.1575, -0.0697, -0.4369], [0.0066, 0.0616, -0.0582], [-0.0141, 0.0415, 0.0139], [-0.0326, 0.0371, 0.032], [0.0092, 0.0116, 0.0041], [0.0162, 0.0222, 0.0092], [0.0061, 0.0028, 0.0208], [0.0427, -0.0107, 0.0079], [-0.0214, 0.0003, 0.0638], [0.0191, 0.0158, -0.0749], [0.1597, -0.022, -0.0007]]}

Bond to hydrogen, length, relaxed length, force on H away from its neighbour:
C1–H11 2.565 2.059 -0.0833
C1–H12 2.135 2.051 -0.0235
C1–H13 2.327 2.065 -0.0539
Si3–H14 2.763 2.776 0.0019
Si3–H15 2.736 2.772 0.0082
C6–H16 2.101 2.043 -0.0215
C7–H17 2.251 2.043 -0.0443
C8–H18 1.897 2.041 0.0629
C9–H19 2.489 2.043 -0.0739
C10–H20 1.757 2.041 0.1610

COCCOC(=N)Cc1ccco1

Energy above the relaxed shape: 0.3999 hartree

{"atoms": ["C", "O", "C", "C", "O", "C", "N", "C", "C", "C", "C", "C", "O", "H", "H", "H", "H", "H", "H", "H", "H", "H", "H", "H", "H", "H"],
 "positions": [[7.093, 5.397, -0.612], [5.622, 3.515, -1.428], [3.885, 4.644, -2.624], [1.754, 2.353, -2.863], [0.862, 1.476, -0.36], [-0.944, -0.55, -0.325], [-1.442, -1.113, -2.772], [-1.548, -1.374, 1.89], [-3.562, -3.308, 1.747], [-3.712, -5.947, 2.62], [-5.991, -6.524, 2.187], [-7.399, -3.982, 1.641], [-6.06, -2.019, 1.704], [9.501, 4.666, 0.08], [6.178, 6.427, 0.967], [7.816, 6.148, -1.88], [2.999, 5.936, -0.957], [3.899, 5.694, -3.986], [2.907, 0.724, -3.699], [0.231, 2.836, -3.929], [-2.879, -2.791, -2.705], [-1.973, 0.035, 3.034], [0.305, -1.999, 2.676], [-2.052, -6.812, 2.806], [-6.935, -8.548, 2.456], [-9.549, -4.405, 1.577]],
 "forces": [[0.0215, -0.1259, 0.2552], [0.1026, -0.0755, 0.0212], [-0.215, -0.1035, 0.1872], [0.0727, -0.0175, 0.0271], [-0.0049, -0.0002, 0.0107], [0.0834, 0.1077, -0.2935], [-0.056, -0.0652, 0.0789], [-0.0001, -0.1208, 0.1078], [0.0139, 0.0098, 0.0591], [0.0761, 0.153, -0.0439], [-0.1992, -0.0181, -0.0156], [-0.0929, -0.1775, 0.0276], [0.0816, -0.0276, -0.0167], [-0.074, 0.0057, -0.0019], [0.0117, 0.002, -0.0127], [0.0986, 0.158, -0.2147], [-0.002, -0.0096, -0.0387], [0.0292, 0.1081, -0.1692], [-0.0224, 0.0219, 0.0063], [-0.042, 0.0119, -0.0331], [0.0459, 0.0544, -0.0017], [-0.0263, 0.0687, 0.0566], [-0.0136, -0.0103, 0.0033], [0.0588, -0.0428, 0.0137], [0.0158, 0.0544, -0.0099], [0.0368, 0.0389, -0.0031]]}

Bond to hydrogen, length, relaxed length, force on H away from its neighbour:
C1–H14 2.610 2.053 -0.0704
C1–H15 2.096 2.068 -0.0137
C1–H16 1.642 2.070 0.2816
C3–H17 2.288 2.072 -0.0328
C3–H18 1.720 2.074 0.2002
C4–H19 2.164 2.059 -0.0309
C4–H20 1.921 2.060 0.0547
N7–H21 2.210 1.918 -0.0712
C8–H22 1.864 2.061 0.0927
C8–H23 2.108 2.059 -0.0077
C10–H24 1.881 2.031 0.0729
C11–H25 2.249 2.032 -0.0568
C12–H26 2.192 2.030 -0.0435

CC(=O)/C=C(\O)C(C)=O

Energy above the relaxed shape: 0.0467 hartree

{"atoms": ["C", "C", "O", "C", "C", "O", "C", "C", "O", "H", "H", "H", "H", "H", "H", "H", "H"],
 "positions": [[-1.392, -4.715, -3.481], [0.327, -2.925, -1.873], [2.538, -3.421, -1.4], [-0.963, -0.876, -0.7], [0.467, 0.945, 0.73], [2.757, 0.623, 1.363], [-0.721, 2.989, 1.79], [0.818, 4.933, 3.249], [-3.092, 3.522, 1.436], [-2.072, -3.703, -4.951], [-2.824, -5.533, -2.249], [-0.246, -6.308, -4.078], [-2.91, -0.451, -0.847], [3.405, -0.975, 0.485], [-0.353, 6.48, 3.989], [2.348, 5.55, 2.234], [1.853, 3.983, 4.879]],
 "forces": [[0.0527, -0.0237, 0.0612], [-0.0387, -0.031, -0.0018], [0.0189, 0.0021, -0.0027], [0.0417, 0.0565, 0.0296], [-0.0519, -0.1072, -0.0594], [0.0705, -0.0222, -0.003], [-0.1114, 0.1206, 0.0279], [-0.0198, -0.0371, 0.0517], [0.0782, -0.0304, 0.0086], [-0.0291, 0.0275, -0.0475], [-0.0052, 0.0085, -0.002], [0.0023, 0.0019, -0.0064], [-0.0146, -0.0007, -0.0082], [-0.0122, 0.0154, 0.0082], [0.0034, -0.0093, -0.0079], [0.0338, 0.0209, -0.0338], [-0.0185, 0.0082, -0.0146]]}

Bond to hydrogen, length, relaxed length, force on H away from its neighbour:
C1–H10 1.910 2.059 0.0615
C1–H11 2.059 2.061 -0.0010
C1–H12 2.051 2.050 0.0017
C4–H13 1.998 2.036 0.0147
O6–H14 1.935 1.874 -0.0205
C8–H15 2.077 2.048 -0.0117
C8–H16 1.937 2.058 0.0511
C8–H17 2.152 2.058 -0.0236

CC/C=C/C=C/C=C\c1ccc([N+](=O)[O-])cc1

Energy above the relaxed shape: 0.1977 hartree

{"atoms": ["C", "C", "C", "C", "C", "C", "C", "C", "C", "C", "C", "C", "N", "O", "O", "C", "C", "H", "H", "H", "H", "H", "H", "H", "H", "H", "H", "H", "H", "H", "H", "H"],
 "positions": [[9.642, 6.129, -1.54], [7.185, 6.642, -0.026], [5.905, 4.395, 1.36], [4.078, 2.862, 0.97], [3.125, 1.017, 2.249], [1.033, -0.143, 1.777], [0.533, -2.541, 3.467], [-1.714, -3.922, 3.209], [-3.832, -3.805, 1.047], [-3.104, -3.309, -1.369], [-4.759, -3.248, -3.45], [-7.422, -3.262, -2.6], [-9.474, -3.366, -4.874], [-8.525, -2.987, -6.814], [-11.56, -3.642, -4.032], [-8.28, -4.028, -0.185], [-6.348, -4.163, 1.529], [10.175, 7.641, -2.221], [10.96, 5.617, 0.145], [9.525, 4.432, -2.372], [7.085, 8.251, 1.257], [5.841, 7.02, -1.662], [7.362, 3.617, 2.918], [2.787, 3.586, -0.532], [4.346, 0.139, 3.913], [-0.434, 0.151, 0.354], [1.411, -2.86, 5.17], [-2.165, -5.298, 4.652], [-1.091, -3.007, -1.822], [-4.415, -2.807, -5.313], [-10.06, -4.238, 0.189], [-6.874, -4.442, 3.467]],
 "forces": [[-0.0329, -0.1066, 0.1996], [-0.0701, -0.0216, -0.0465], [0.1532, 0.021, 0.0544], [-0.0377, 0.1157, -0.1191], [0.0373, -0.1017, 0.1158], [-0.0609, -0.1009, 0.0331], [-0.0937, 0.0269, -0.0725], [-0.0039, 0.0175, -0.0273], [0.0537, 0.0066, 0.0413], [0.0337, 0.0048, -0.0623], [-0.0768, 0.0097, 0.0952], [0.0121, -0.0413, -0.0424], [0.0622, 0.0095, 0.144], [-0.0065, 0.0064, -0.0919], [-0.039, -0.0052, -0.031], [0.1217, 0.0381, -0.0673], [-0.0139, -0.0071, 0.0452], [0.0568, 0.1409, -0.0857], [-0.0047, 0.0118, -0.0301], [-0.0069, -0.0493, -0.0515], [0.0123, 0.0009, -0.0044], [0.0038, 0.0074, 0.0221], [-0.0317, 0.0192, -0.0238], [0.0058, -0.0089, 0.0013], [-0.024, 0.0212, -0.0341], [0.0132, 0.0098, 0.0038], [0.0322, -0.0026, 0.0312], [0.0014, -0.0017, 0.0011], [-0.0109, -0.0066, 0.0059], [0.0153, 0.0053, -0.0355], [-0.0997, -0.0126, 0.0225], [-0.0014, -0.0065, 0.0089]]}

Bond to hydrogen, length, relaxed length, force on H away from its neighbour:
C1–H18 1.742 2.058 0.1732
C1–H19 2.200 2.059 -0.0286
C1–H20 1.894 2.058 0.0672
C2–H21 2.060 2.066 -0.0026
C2–H22 2.151 2.062 -0.0179
C3–H23 2.271 2.054 -0.0433
C4–H24 2.109 2.052 -0.0075
C5–H25 2.243 2.052 -0.0467
C6–H26 2.065 2.048 -0.0106
C7–H27 1.942 2.049 0.0423
C8–H28 2.044 2.048 0.0016
C10–H29 2.085 2.040 -0.0128
C11–H30 1.945 2.038 0.0379
C16–H31 1.831 2.038 0.1030
C17–H32 2.027 2.044 0.0098

C[C@@H]1CC[C@H](CCO)C1

Energy above the relaxed shape: 0.1497 hartree

{"atoms": ["C", "C", "C", "C", "C", "C", "C", "O", "C", "H", "H", "H", "H", "H", "H", "H", "H", "H", "H", "H", "H", "H", "H", "H", "H"],
 "positions": [[-4.689, -4.291, -0.09], [-2.617, -2.402, 0.8], [-3.086, 0.141, 1.606], [-0.924, 1.568, 1.135], [1.152, -0.067, 0.074], [2.927, 1.278, -1.724], [4.37, 3.499, -0.536], [5.801, 2.339, 1.544], [-0.204, -2.297, -1.107], [-5.564, -3.255, -1.735], [-6.228, -4.398, 0.928], [-4.041, -6.019, -0.702], [-1.719, -3.618, 2.318], [-4.925, 0.97, 0.469], [-3.902, 0.141, 3.41], [-1.257, 3.244, -0.364], [-0.372, 2.946, 2.778], [2.216, -0.568, 1.643], [4.324, 0.012, -2.362], [1.957, 1.948, -3.794], [5.653, 4.54, -2.003], [3.087, 4.974, 0.056], [6.987, 3.9, 2.136], [0.824, -3.645, -1.329], [-1.304, -1.708, -2.752]],
 "forces": [[0.0434, 0.099, -0.0752], [0.0561, -0.1338, 0.0], [-0.1346, 0.0062, -0.0297], [0.0638, 0.1454, -0.0196], [-0.0096, 0.0212, -0.0307], [-0.0201, 0.041, -0.0493], [0.0172, -0.0072, -0.0244], [0.0374, 0.0881, 0.0029], [-0.1696, 0.1875, 0.0458], [0.0098, -0.0148, -0.0004], [-0.0718, -0.0123, 0.0726], [0.0187, -0.0372, -0.0097], [-0.0074, 0.0225, 0.0031], [0.0415, -0.019, 0.0175], [-0.0012, 0.0035, 0.0337], [0.0002, -0.0385, 0.0235], [-0.0009, -0.0346, -0.0217], [0.0258, -0.0231, 0.0271], [0.0192, -0.0203, -0.0066], [0.0172, -0.0141, 0.061], [-0.0159, -0.026, 0.0248], [-0.005, 0.0017, 0.0128], [-0.044, -0.0654, -0.0171], [0.1114, -0.1706, -0.0254], [0.0184, 0.0009, -0.015]]}

Bond to hydrogen, length, relaxed length, force on H away from its neighbour:
C1–H10 2.132 2.061 -0.0109
C1–H11 1.848 2.061 0.1005
C1–H12 1.944 2.060 0.0423
C2–H13 2.142 2.067 -0.0137
C3–H14 2.316 2.063 -0.0484
C3–H15 1.980 2.059 0.0312
C4–H16 2.273 2.066 -0.0439
C4–H17 2.214 2.059 -0.0379
C5–H18 1.961 2.064 0.0416
C6–H19 1.990 2.064 0.0285
C6–H20 2.382 2.069 -0.0640
C7–H21 2.209 2.068 -0.0379
C7–H22 2.043 2.067 0.0081
O8–H23 2.048 1.809 -0.0803
C9–H24 1.710 2.061 0.2048
C9–H25 2.065 2.073 0.0024

C#CC[C@@H]1CCC=C1c1ccco1

Energy above the relaxed shape: 0.2138 hartree

{"atoms": ["C", "C", "C", "C", "C", "C", "C", "C", "C", "C", "C", "C", "O", "H", "H", "H", "H", "H", "H", "H", "H", "H", "H", "H", "H"],
 "positions": [[-6.983, 2.518, 2.841], [-4.814, 2.465, 1.826], [-2.692, 1.999, 0.176], [-0.901, 0.278, 1.695], [-0.036, 1.151, 3.968], [2.833, 2.391, 3.552], [3.497, 0.916, 1.029], [1.585, -0.341, 0.118], [1.559, -1.993, -2.3], [-0.248, -3.363, -3.581], [0.84, -4.412, -5.592], [3.137, -3.771, -5.73], [3.775, -1.907, -3.507], [-8.785, 3.052, 3.746], [-3.1, 1.523, -1.616], [-1.775, 3.893, 0.043], [-2.086, -1.535, 1.948], [0.471, -0.367, 5.295], [-0.797, 2.57, 4.834], [3.884, 2.241, 4.687], [2.446, 4.675, 2.912], [5.258, 1.173, 0.258], [-2.166, -3.457, -2.826], [0.007, -5.544, -7.065], [4.818, -3.928, -6.839]],
 "forces": [[0.0605, 0.0108, -0.0253], [-0.114, -0.0023, 0.0269], [0.0442, 0.0539, 0.0833], [-0.032, -0.0896, -0.1192], [0.1462, -0.0203, 0.0643], [-0.3123, 0.0645, -0.3657], [-0.0068, 0.0367, 0.06], [-0.0628, -0.0363, -0.0339], [-0.0012, 0.0458, 0.0399], [-0.0489, 0.0489, 0.1053], [-0.0516, -0.0601, -0.0721], [0.1374, 0.0772, 0.0332], [-0.0237, -0.0643, -0.055], [0.0247, -0.0094, -0.0092], [-0.0186, -0.0282, -0.0593], [0.0015, -0.0097, -0.0036], [0.0195, 0.0215, -0.0036], [-0.0131, 0.0023, -0.0017], [-0.0676, 0.0738, 0.0527], [0.2629, -0.0362, 0.2947], [0.0177, -0.0613, 0.0221], [0.0391, -0.0028, -0.0206], [0.0073, -0.0056, -0.0095], [-0.0047, -0.0032, 0.0036], [-0.0035, -0.0062, -0.0075]]}

Bond to hydrogen, length, relaxed length, force on H away from its neighbour:
C1–H14 2.086 2.005 -0.0277
C3–H15 1.899 2.060 0.0670
C3–H16 2.109 2.065 -0.0078
C4–H17 2.181 2.063 -0.0289
C5–H18 2.079 2.059 -0.0060
C5–H19 1.828 2.058 0.1104
C6–H20 1.554 2.059 0.3965
C6–H21 2.403 2.069 -0.0670
C7–H22 1.939 2.040 0.0433
C10–H23 2.063 2.032 -0.0100
C11–H24 2.036 2.032 0.0011
C12–H25 2.020 2.030 0.0017